Conformers, computed (isolated molecules, atoms numbered as in the SMILES, hydrogens last, from a machine-learned potential, ±0.4 kJ/mol)

**C#CC[C@@H]1CCC=C1OC(F)(F)F**

conformer: shape | relative energy (kJ/mol)
1: C2-C3-C4-C5 -63°; C7-C8-O9-C10 0°; C8-O9-C10-F11 61° | 0.00
2: C2-C3-C4-C5 59°; C7-C8-O9-C10 -3°; C8-O9-C10-F11 62° | 0.07
3: C2-C3-C4-C5 -68°; C7-C8-O9-C10 141°; C8-O9-C10-F11 -168° | 3.94
4: C2-C3-C4-C5 53°; C7-C8-O9-C10 134°; C8-O9-C10-F11 -167° | 4.13
5: C2-C3-C4-C5 -62°; C7-C8-O9-C10 105°; C8-O9-C10-F11 61° | 5.58

**C#CC[C@@H]1CCC=C1Oc1ccccc1**

1: C2-C3-C4-C5 59°; C7-C8-O9-C10 -13°; C8-O9-C10-C11 107° | 0.00
2: C2-C3-C4-C5 56°; C7-C8-O9-C10 -12°; C8-O9-C10-C11 -69° | 0.07
3: C2-C3-C4-C5 -68°; C7-C8-O9-C10 -2°; C8-O9-C10-C11 104° | 1.72
4: C2-C3-C4-C5 -68°; C7-C8-O9-C10 3°; C8-O9-C10-C11 75° | 1.87
5: C2-C3-C4-C5 -62°; C7-C8-O9-C10 127°; C8-O9-C10-C11 152° | 4.57

**C#CC[C@@H]1CCC=C1c1ccc(C#N)cc1**

1: C2-C3-C4-C5 -68°; C7-C8-C9-C10 163° | 0.00
2: C2-C3-C4-C5 56°; C7-C8-C9-C10 -27° | 0.67
3: C2-C3-C4-C5 63°; C7-C8-C9-C10 -38° | 1.04
4: C2-C3-C4-C5 178°; C7-C8-C9-C10 148° | 4.54
5: C2-C3-C4-C5 -163°; C7-C8-C9-C10 133° | 9.05

**C1=C(C2CCC2)[C@@H](c2cccs2)CC1**

1: C1-C2-C3-C4 -5°; C2-C7-C8-C9 -118° | 0.00
2: C1-C2-C3-C4 3°; C2-C7-C8-C9 -122° | 0.93
3: C1-C2-C3-C4 -115°; C2-C7-C8-C9 30° | 1.30
4: C1-C2-C3-C4 109°; C2-C7-C8-C9 44° | 3.35
5: C1-C2-C3-C4 -52°; C2-C7-C8-C9 -133° | 7.10

**C1=C([C@@H]2CO2)[C@@H](C2CCC2)CC1**

1: C1-C2-C3-C4 69°; C2-C6-C7-C8 -72° | 0.00
2: C1-C2-C3-C4 74°; C2-C6-C7-C8 -74° | 0.31
3: C1-C2-C3-C4 71°; C2-C6-C7-C8 175° | 2.69
4: C1-C2-C3-C4 63°; C2-C6-C7-C8 49° | 3.89
5: C1-C2-C3-C4 70°; C2-C6-C7-C8 -175° | 4.72

**C1=C(Cc2ccccc2)[C@@H](c2ccco2)CC1**

1: C1-C2-C3-C4 -127°; C2-C3-C4-C5 68°; C2-C10-C11-C12 -116° | 0.00
2: C1-C2-C3-C4 107°; C2-C3-C4-C5 121°; C2-C10-C11-C12 -116° | 0.46
3: C1-C2-C3-C4 0°; C2-C3-C4-C5 88°; C2-C10-C11-C12 -120° | 1.10
4: C1-C2-C3-C4 -121°; C2-C3-C4-C5 -101°; C2-C10-C11-C12 39° | 1.23
5: C1-C2-C3-C4 2°; C2-C3-C4-C5 -89°; C2-C10-C11-C12 21° | 1.43